Geometry and vibrations of OB(O)S[C@H]1CC[C@H](/N=N/c2c(O[C@@H](Cl)Br)cnc3snnc23)C1, C11H12BBrClN5O3S2, calculated (gas phase, Å, at the energy minimum)

Harmonic vibrations (cm^-1): 18, 20, 25, 38, 43, 56, 59, 70, 72, 97, 108, 127, 158, 187, 194, 210, 253, 283, 295, 302, 317, 343, 349, 391, 415, 422, 448, 461, 470, 479, 510, 527, 533, 576, 608, 611, 612, 635, 642, 652, 658, 676, 711, 727, 781, 793, 854, 856, 872, 874, 924, 934, 942, 953, 986, 996, 1003, 1030, 1031, 1045, 1084, 1095, 1099, 1172, 1189, 1213, 1225, 1228, 1254, 1263, 1273, 1282, 1295, 1306, 1315, 1319, 1344, 1349, 1354, 1356, 1371, 1375, 1414, 1476, 1487, 1488, 1498, 1578, 1596, 1621, 3054, 3061, 3068, 3097, 3118, 3121, 3130, 3131, 3144, 3194, 3844, 3887
Zero-point energy: 652.1 kJ/mol
Entropy at 298.15 K (vibrations below 60 cm^-1 counted as 60): 684.3 J/(mol K)
Rotational constants (GHz): 0.224, 0.102, 0.075

36
OB(O)S[C@H]1CC[C@H](/N=N/c2c(O[C@@H](Cl)Br)cnc3snnc23)C1
C -2.698 1.949 1.619
H 2.107 -2.252 0.329
H 0.529 -1.480 0.291
H 1.338 -0.973 2.571
H 5.579 -2.155 -2.590
Cl -0.958 -1.799 -2.498
C -2.075 0.987 0.810
O 2.450 -2.665 -2.401
C 1.447 0.877 1.396
H 1.277 1.754 -0.596
C -4.304 0.135 0.389
H 2.939 -0.566 1.937
C 2.046 -0.303 -0.681
N -2.918 3.710 2.939
S -4.543 3.206 2.772
B 3.658 -2.072 -2.203
H -4.921 -0.603 -0.105
H 2.917 1.579 0.010
C 1.940 1.100 -0.034
N -0.676 0.943 0.562
H 1.857 1.589 2.110
N -0.005 0.943 1.609
C -2.916 0.094 0.173
H 1.433 -0.392 -1.573
N -2.091 2.980 2.301
C -4.094 1.910 1.747
C -1.910 -0.495 -1.835
H -1.286 0.387 -1.739
O 4.766 -2.626 -2.775
C 1.599 -1.294 0.405
C 1.871 -0.564 1.715
O -2.412 -0.922 -0.616
Br -3.355 0.010 -3.055
S 3.780 -0.564 -1.198
N -4.907 1.019 1.168
H 2.535 -3.445 -2.954